Computed positions (Å) and forces (eV/Å, ±0.009), distorted molecules. Atoms in the order of the SMILES, hydrogens last

C=C[C@H](S/C=C/C(=O)OC)[N+](=O)[O-]

Energy above the relaxed shape: 2.540 eV

atom x y z Fx Fy Fz
C1 1.084 4.243 1.540 -2.842 8.679 -0.861
C2 1.404 3.067 1.657 5.741 -7.532 4.020
C3 1.189 2.027 0.696 -1.521 -2.453 -1.813
S4 0.202 0.680 1.526 -0.143 -0.096 -0.722
C5 -0.317 -0.328 0.137 2.965 4.691 -1.985
C6 -0.788 -1.509 0.193 -3.485 -4.788 2.787
C7 -1.388 -2.212 -1.054 1.841 -0.199 8.391
O8 -1.280 -1.754 -2.086 -0.178 1.664 -6.443
O9 -1.921 -3.356 -0.628 -0.675 0.232 -1.301
C10 -2.448 -4.064 -1.751 5.845 0.903 -1.644
N11 2.450 1.331 0.185 -0.007 -0.119 -3.801
O12 2.458 1.014 -1.059 -0.828 0.822 2.507
O13 3.386 1.116 0.888 0.612 0.010 1.564
H14 1.313 5.011 2.307 -0.146 -0.657 -0.687
H15 0.492 4.597 0.668 0.448 -0.216 0.709
H16 2.170 2.712 2.555 -2.263 0.887 -2.145
H17 0.656 2.331 -0.231 0.429 -0.122 0.691
H18 -0.050 0.102 -0.898 -0.602 -0.449 1.641
H19 -1.070 -1.981 1.256 0.812 0.864 -2.530
H20 -1.536 -4.359 -2.438 -1.607 0.870 0.996
H21 -3.097 -3.538 -2.331 -2.085 1.355 -1.140
H22 -2.683 -4.934 -1.380 -2.311 -4.348 1.768

CC(=O)N[C@@H]1C=C[C@@H](CC#N)C=C1

Energy above the relaxed shape: 0.370 eV

atom x y z Fx Fy Fz
C1 -0.458 -4.271 0.618 -0.715 0.209 -0.525
C2 -0.179 -2.916 1.142 1.105 1.522 2.783
O3 0.357 -2.725 2.269 -1.044 -0.519 -2.291
N4 -0.529 -1.851 0.364 -0.071 -0.985 -0.252
C5 -0.193 -0.492 0.745 -1.188 0.504 -0.876
C6 -1.283 0.408 0.175 2.038 1.489 -0.702
C7 -1.014 1.491 -0.602 1.519 -2.531 1.463
C8 0.373 1.862 -1.001 1.217 0.055 -0.927
C9 0.765 3.297 -0.544 -0.684 -0.452 0.500
C10 -0.133 4.309 -1.078 -0.711 0.550 -0.811
N11 -0.890 5.043 -1.571 0.561 -0.460 0.445
C12 1.449 0.899 -0.487 0.564 1.836 -1.621
C13 1.172 -0.135 0.256 0.187 -1.339 1.623
H14 0.485 -4.698 0.357 0.576 -0.465 -0.256
H15 -1.096 -4.199 -0.272 0.134 -0.329 0.246
H16 -0.915 -4.881 1.387 -0.085 -0.003 0.020
H17 -0.841 -2.031 -0.587 0.158 0.215 0.463
H18 -0.245 -0.454 1.826 0.172 -0.122 0.239
H19 -2.277 0.240 0.462 -1.189 -0.502 0.351
H20 -1.792 2.060 -0.960 -1.625 1.331 -0.724
H21 0.447 1.885 -2.121 -0.155 -0.100 0.763
H22 0.658 3.333 0.541 0.329 0.031 0.044
H23 1.782 3.518 -0.833 0.265 0.074 0.012
H24 2.510 1.099 -0.797 -1.195 -0.115 0.311
H25 1.963 -0.774 0.655 -0.160 0.105 -0.277

C=CC/N=C/C=C/c1ccc([N+](=O)[O-])cc1

Energy above the relaxed shape: 0.641 eV

atom x y z Fx Fy Fz
C1 -1.106 0.546 5.832 -0.930 -1.243 1.758
C2 0.042 0.584 5.202 0.496 -0.058 -0.515
C3 0.313 1.548 4.117 0.623 1.884 -0.566
N4 0.776 0.906 2.907 0.426 -0.940 0.323
C5 0.066 0.969 1.857 -1.824 2.449 1.807
C6 0.394 0.352 0.651 1.177 -1.478 -1.889
C7 -0.349 0.514 -0.459 -0.035 -0.661 -1.037
C8 -0.115 -0.135 -1.797 0.007 0.834 1.595
C9 1.043 -0.850 -2.054 2.171 -0.685 -0.546
C10 1.306 -1.426 -3.320 -2.513 1.257 0.602
C11 0.289 -1.274 -4.281 -0.021 0.022 0.926
N12 0.517 -1.898 -5.596 -4.928 2.731 0.366
O13 -0.408 -1.729 -6.417 0.795 -0.296 0.299
O14 1.499 -2.484 -5.777 3.862 -2.349 -0.877
C15 -0.926 -0.600 -4.025 2.668 0.013 1.609
C16 -1.080 0.031 -2.782 0.234 -1.259 -1.008
H17 -1.300 -0.173 6.659 0.288 0.594 -0.732
H18 -1.923 1.194 5.610 -0.334 0.443 -0.288
H19 0.842 -0.090 5.443 0.205 -0.235 0.121
H20 1.172 2.210 4.434 -0.862 -0.477 -0.196
H21 -0.575 2.212 3.925 0.553 -0.512 0.209
H22 -0.856 1.642 1.866 0.752 -0.849 -0.127
H23 1.295 -0.298 0.658 -0.716 0.555 -0.048
H24 -1.258 1.111 -0.431 0.158 0.073 0.201
H25 1.881 -0.906 -1.312 -1.134 0.030 -0.579
H26 2.171 -1.966 -3.574 0.962 -0.435 -0.038
H27 -1.586 -0.505 -4.803 -1.627 0.165 -1.494
H28 -1.988 0.545 -2.570 -0.454 0.432 0.127

CC/C=C(\O)CCCO

Energy above the relaxed shape: 9.765 eV

atom x y z Fx Fy Fz
C1 -2.493 -1.924 0.650 -2.196 -2.614 -4.029
C2 -2.383 -0.919 -0.570 5.582 -3.202 2.246
C3 -1.566 0.278 -0.172 6.510 -6.328 -5.394
C4 -0.126 0.315 -0.423 -5.203 1.972 -2.082
O5 0.511 -0.467 -1.430 -32.913 -9.555 11.443
C6 0.409 1.708 -0.191 3.081 0.578 -3.984
C7 1.496 1.556 0.752 1.604 -3.072 4.976
C8 2.571 0.342 0.616 -7.458 -4.038 -6.218
O9 3.033 0.209 -0.813 -11.147 14.659 6.634
H10 -3.128 -2.928 0.387 1.026 2.663 0.610
H11 -2.791 -1.494 1.504 -2.567 1.983 2.820
H12 -1.665 -2.336 1.097 3.142 -0.891 -0.352
H13 -3.277 -0.741 -0.932 -4.504 1.304 -1.426
H14 -1.859 -1.513 -1.344 -0.096 0.573 0.173
H15 -2.039 0.847 0.428 -2.358 4.640 4.244
H16 1.158 -0.263 -1.637 30.839 10.427 -9.001
H17 0.950 2.118 -1.196 -1.283 -1.280 1.654
H18 -0.143 2.627 0.043 -0.887 -1.114 0.325
H19 2.126 2.379 0.864 0.574 1.869 0.457
H20 0.883 1.296 1.836 2.203 0.768 -2.491
H21 3.359 0.222 1.185 3.527 0.180 3.370
H22 1.843 -0.770 0.612 2.079 3.169 0.985
H23 3.503 -0.346 -1.107 10.444 -12.692 -4.959